Electron affinities of radicals, computed (gas phase, 298.15 K, ±0.6 kcal/mol)

| radical | anion | electron affinity (kcal/mol) |
| --- | --- | --- |
| COc1ccc([CH]C(=O)NCC2CO2)cc1 | COc1ccc([CH-]C(=O)NCC2CO2)cc1 | 39.5 |
| [CH2]C(=O)OCCCCC(C)(C)C | [CH2-]C(=O)OCCCCC(C)(C)C | 42.1 |
| COc1ccc(CC(=O)[N]CC2CO2)cc1 | COc1ccc(CC(=O)[N-]CC2CO2)cc1 | 70.6 |